## Calculated effects of one substituent (gas phase, 298.15 K, ±0.6 kcal/mol)

### Bond dissociation enthalpy

| substituent | molecule | product | bond dissociation enthalpy (kcal/mol) |
| --- | --- | --- | --- |
| fluoro | O=S(=O)(NCC1CC1)c1cccc(F)c1 | [NH]S(=O)(=O)c1cccc(F)c1 + [CH2]C1CC1 | 88.1 |
| methoxycarbonyl | COC(=O)c1cccc(S(=O)(=O)NCC2CC2)c1 | COC(=O)c1cccc(S([NH])(=O)=O)c1 + [CH2]C1CC1 | 88.1 |
| ethyl | CCc1cccc(S(=O)(=O)NCC2CC2)c1 | CCc1cccc(S([NH])(=O)=O)c1 + [CH2]C1CC1 | 87.8 |
| vinyl | C=Cc1cccc(S(=O)(=O)NCC2CC2)c1 | C=Cc1cccc(S([NH])(=O)=O)c1 + [CH2]C1CC1 | 90.1 |
| formyl | O=Cc1cccc(S(=O)(=O)NCC2CC2)c1 | [NH]S(=O)(=O)c1cccc(C=O)c1 + [CH2]C1CC1 | 90.8 |
| mercapto | O=S(=O)(NCC1CC1)c1cccc(S)c1 | [NH]S(=O)(=O)c1cccc(S)c1 + [CH2]C1CC1 | 90.4 |
| trifluoromethyl | O=S(=O)(NCC1CC1)c1cccc(C(F)(F)F)c1 | [NH]S(=O)(=O)c1cccc(C(F)(F)F)c1 + [CH2]C1CC1 | 88.2 |
| chloro | O=S(=O)(NCC1CC1)c1cccc(Cl)c1 | [NH]S(=O)(=O)c1cccc(Cl)c1 + [CH2]C1CC1 | 88.2 |
| acetoxy | CC(=O)Oc1cccc(S(=O)(=O)NCC2CC2)c1 | CC(=O)Oc1cccc(S([NH])(=O)=O)c1 + [CH2]C1CC1 | 89.5 |
| carboxy | O=C(O)c1cccc(S(=O)(=O)NCC2CC2)c1 | [NH]S(=O)(=O)c1cccc(C(=O)O)c1 + [CH2]C1CC1 | 88.1 |
| cyano | N#Cc1cccc(S(=O)(=O)NCC2CC2)c1 | N#Cc1cccc(S([NH])(=O)=O)c1 + [CH2]C1CC1 | 88.5 |
| cyclopropyl | O=S(=O)(NCC1CC1)c1cccc(C2CC2)c1 | [NH]S(=O)(=O)c1cccc(C2CC2)c1 + [CH2]C1CC1 | 86.8 |
| methylsulfonyl | CS(=O)(=O)c1cccc(S(=O)(=O)NCC2CC2)c1 | CS(=O)(=O)c1cccc(S([NH])(=O)=O)c1 + [CH2]C1CC1 | 89.0 |
| isopropyl | CC(C)c1cccc(S(=O)(=O)NCC2CC2)c1 | CC(C)c1cccc(S([NH])(=O)=O)c1 + [CH2]C1CC1 | 90.2 |
| hydroxy | O=S(=O)(NCC1CC1)c1cccc(O)c1 | [NH]S(=O)(=O)c1cccc(O)c1 + [CH2]C1CC1 | 89.8 |
| dimethylamino | CN(C)c1cccc(S(=O)(=O)NCC2CC2)c1 | CN(C)c1cccc(S([NH])(=O)=O)c1 + [CH2]C1CC1 | 87.6 |
| acetyl | CC(=O)c1cccc(S(=O)(=O)NCC2CC2)c1 | CC(=O)c1cccc(S([NH])(=O)=O)c1 + [CH2]C1CC1 | 88.0 |
| nitro | O=[N+]([O-])c1cccc(S(=O)(=O)NCC2CC2)c1 | [NH]S(=O)(=O)c1cccc([N+](=O)[O-])c1 + [CH2]C1CC1 | 88.6 |
| methyl | Cc1cccc(S(=O)(=O)NCC2CC2)c1 | Cc1cccc(S([NH])(=O)=O)c1 + [CH2]C1CC1 | 87.7 |
| H | O=S(=O)(NCC1CC1)c1ccccc1 | [NH]S(=O)(=O)c1ccccc1 + [CH2]C1CC1 | 87.7 |

| substituent | molecule | product | bond dissociation enthalpy (kcal/mol) |
| --- | --- | --- | --- |
| hydroxy | Oc1cscc1F | Oc1cs[c]c1F + [H] | 120.1 |
| bromo | Fc1cscc1Br | Fc1[c]scc1Br + [H] | 120.1 |
| methylthio | CSc1cscc1F | CSc1cs[c]c1F + [H] | 119.5 |
| aminomethyl | NCc1cscc1F | NCc1cs[c]c1F + [H] | 120.0 |
| benzyl | Fc1cscc1Cc1ccccc1 | Fc1[c]scc1Cc1ccccc1 + [H] | 119.8 |
| formyl | O=Cc1cscc1F | O=Cc1cs[c]c1F + [H] | 120.4 |
| methoxycarbonyl | COC(=O)c1cscc1F | COC(=O)c1cs[c]c1F + [H] | 120.2 |
| dimethylamino | CN(C)c1cscc1F | CN(C)c1cs[c]c1F + [H] | 119.6 |
| isopropyl | CC(C)c1cscc1F | CC(C)c1cs[c]c1F + [H] | 119.8 |
| carboxy | O=C(O)c1cscc1F | O=C(O)c1cs[c]c1F + [H] | 120.4 |
| cyano | N#Cc1cscc1F | N#Cc1cs[c]c1F + [H] | 120.9 |
| fluoro | Fc1cscc1F | Fc1[c]scc1F + [H] | 120.2 |
| hydroxymethyl | OCc1cscc1F | OCc1cs[c]c1F + [H] | 120.0 |
| amino | Nc1cscc1F | Nc1cs[c]c1F + [H] | 120.0 |
| cyclopropyl | Fc1cscc1C1CC1 | Fc1[c]scc1C1CC1 + [H] | 119.9 |
| tert-butyl | CC(C)(C)c1cscc1F | CC(C)(C)c1cs[c]c1F + [H] | 119.8 |
| nitro | O=[N+]([O-])c1cscc1F | O=[N+]([O-])c1cs[c]c1F + [H] | 120.6 |
| ethyl | CCc1cscc1F | CCc1cs[c]c1F + [H] | 120.0 |
| methyl | Cc1cscc1F | Cc1cs[c]c1F + [H] | 120.0 |
| acetyl | CC(=O)c1cscc1F | CC(=O)c1cs[c]c1F + [H] | 120.1 |

### Imine formation with methylamine with CN

| substituent | molecule | product | reaction enthalpy (kcal/mol) |
| --- | --- | --- | --- |
| carbamoyl | [N-]=[N+]=NC(=O)CC(=O)CC(N)=O | CN=C(CC(N)=O)CC(=O)N=[N+]=[N-] + O | -1.8 |
| isopropyl | CC(C)CC(=O)CC(=O)N=[N+]=[N-] | CN=C(CC(=O)N=[N+]=[N-])CC(C)C + O | -0.8 |
| H | CC(=O)CC(=O)N=[N+]=[N-] | CN=C(C)CC(=O)N=[N+]=[N-] + O | -1.9 |
| cyano | N#CCC(=O)CC(=O)N=[N+]=[N-] | CN=C(CC#N)CC(=O)N=[N+]=[N-] + O | -1.9 |
| methoxy | COCC(=O)CC(=O)N=[N+]=[N-] | CN=C(COC)CC(=O)N=[N+]=[N-] + O | -1.8 |
| tert-butyl | CC(C)(C)CC(=O)CC(=O)N=[N+]=[N-] | CN=C(CC(=O)N=[N+]=[N-])CC(C)(C)C + O | -0.2 |
| acetamido | CC(=O)NCC(=O)CC(=O)N=[N+]=[N-] | CN=C(CNC(C)=O)CC(=O)N=[N+]=[N-] + O | -2.1 |